Proton affinities, calculated (gas phase, 298.15 K, machine-learned potential, ±2 kJ/mol)

OC(=CC(F)F)CC1CO1:

ion formed,atom,proton affinity (kJ/mol)
OC(=CC(F)F)CC1C[OH+]1,O,830.4

N#CC(=S)Cc1ccncc1:

ion formed,atom,proton affinity (kJ/mol)
N#CC(=S)Cc1cc[nH+]cc1,N,921.4
[NH+]#CC(=S)Cc1ccncc1,N,768.6
N#CC(=[SH+])Cc1ccncc1,S,755.9

CN(C)C=NO:

ion formed,atom,proton affinity (kJ/mol)
CN(C)C=[NH+]O,N,929.7
CN(C)C=N[OH2+],O,807.4

CN(C)N1CCOC(C(C)(C)C)C1:

ion formed,atom,proton affinity (kJ/mol)
CN(C)[NH+]1CCOC(C(C)(C)C)C1,N,954.1
C[NH+](C)N1CCOC(C(C)(C)C)C1,N,949.2

CS(=O)(=O)C1CC(CN)CCC1S:

ion formed,atom,proton affinity (kJ/mol)
CS(=O)(=[OH+])C1CC(CN)CCC1S,O,857.3
CS(=O)(=O)C1CC(CN)CCC1[SH2+],S,832.4

Nc1ccc2c(F)c[nH]c2c1:

ion formed,atom,proton affinity (kJ/mol)
[NH3+]c1ccc2c(F)c[nH]c2c1,N,893.1